Molecules relaxed and distorted: calculated positions (Å); atoms in the order of the SMILES, hydrogens last

## CCc1cccc(/C=C\CCl)c1

3.70 eV higher:
atom x y z
C1 -0.93 1.09 2.65
C2 -1.23 -0.27 2.20
C3 -0.39 -0.86 1.11
C4 0.45 -1.76 1.38
C5 1.44 -2.35 0.35
C6 1.44 -1.74 -0.77
C7 0.48 -0.65 -1.13
C8 0.52 -0.18 -2.50
C9 0.41 1.14 -2.79
C10 0.26 2.14 -1.89
Cl11 -1.39 2.89 -1.81
C12 -0.42 -0.34 -0.15
H13 -0.95 1.81 1.72
H14 0.17 0.97 3.05
H15 -1.77 1.38 3.35
H16 -1.38 -0.97 2.87
H17 -2.30 -0.19 1.72
H18 0.45 -2.25 2.43
H19 2.14 -3.07 0.70
H20 2.10 -2.12 -1.61
H21 0.52 -0.89 -3.25
H22 0.37 1.21 -3.94
H23 0.48 1.97 -0.75
H24 0.75 3.12 -2.39
H25 -1.12 0.40 -0.54

Relaxed:
atom x y z
C1 -0.97 1.07 2.62
C2 -1.37 -0.31 2.13
C3 -0.41 -0.85 1.10
C4 0.51 -1.84 1.42
C5 1.41 -2.31 0.47
C6 1.40 -1.79 -0.82
C7 0.50 -0.77 -1.16
C8 0.50 -0.23 -2.52
C9 0.36 1.06 -2.88
C10 0.27 2.20 -1.93
Cl11 -1.42 2.82 -1.80
C12 -0.41 -0.33 -0.19
H13 -0.95 1.79 1.79
H14 0.03 1.05 3.06
H15 -1.67 1.44 3.37
H16 -1.43 -1.01 2.97
H17 -2.37 -0.26 1.69
H18 0.52 -2.26 2.42
H19 2.11 -3.09 0.72
H20 2.09 -2.16 -1.56
H21 0.65 -0.95 -3.32
H22 0.36 1.31 -3.93
H23 0.58 1.94 -0.93
H24 0.85 3.05 -2.28
H25 -1.15 0.42 -0.46

## C#CC[C@@H](C(=O)O)c1ccc(N)cc1

Relaxed:
atom x y z
C1 -1.19 3.54 -2.95
C2 -0.88 2.91 -1.97
C3 -0.51 2.11 -0.81
C4 -0.38 0.62 -1.15
C5 0.77 0.41 -2.12
O6 1.81 1.02 -2.10
O7 0.52 -0.58 -2.99
C8 -0.15 -0.22 0.08
C9 -1.09 -1.17 0.47
C10 -0.91 -1.94 1.62
C11 0.24 -1.77 2.40
N12 0.40 -2.48 3.59
C13 1.18 -0.82 2.01
C14 0.99 -0.06 0.86
H15 -1.46 4.10 -3.81
H16 -1.26 2.22 -0.02
H17 0.44 2.46 -0.41
H18 -1.29 0.28 -1.64
H19 1.32 -0.68 -3.53
H20 -1.98 -1.32 -0.13
H21 -1.65 -2.67 1.91
H22 -0.09 -3.36 3.61
H23 1.35 -2.58 3.89
H24 2.07 -0.68 2.61
H25 1.75 0.65 0.57

8.78 eV higher:
atom x y z
C1 -0.95 3.55 -2.96
C2 -0.78 2.98 -1.95
C3 -0.26 2.09 -0.78
C4 -0.29 0.69 -1.12
C5 0.87 0.60 -2.17
O6 1.91 1.05 -2.10
O7 0.55 -0.55 -2.84
C8 -0.29 -0.32 0.09
C9 -1.07 -1.25 0.51
C10 -0.74 -1.92 1.68
C11 0.35 -1.82 2.24
N12 0.31 -2.40 3.50
C13 1.27 -0.65 2.03
C14 1.06 0.11 1.08
H15 -1.48 4.13 -3.59
H16 -1.29 2.15 0.07
H17 0.52 2.38 -0.37
H18 -1.17 0.39 -1.58
H19 1.31 -0.62 -3.42
H20 -2.05 -1.34 -0.09
H21 -1.54 -2.77 1.94
H22 -0.12 -3.14 3.61
H23 1.50 -2.87 3.88
H24 2.07 -0.61 2.53
H25 1.87 0.63 0.61